Bonds broken and formed, calculated (gas phase, 298.15 K, bond dissociation enthalpies in kcal/mol, ±0.5 kcal/mol)

CCC(=O)OCO + S -> CS + CC(=O)OCO: ΔH 4.6 kcal/mol
  broken: C-C in CCC(=O)OCO 86.6, S-H in S 90.9
  formed: C-S in CS 74.4, C-H in CC(=O)OCO 98.5

CCC(=O)OCOC + C -> CC + CCC(=O)OCO: ΔH -10.0 kcal/mol
  broken: C-O in CCC(=O)OCOC 82.7, C-H in C 104.7
  formed: C-C in CC 90.0, O-H in CCC(=O)OCO 107.4

CCC(=O)OCOC(C)=O + [H][H] -> COC(C)=O + CCC(=O)O: ΔH -15.0 kcal/mol
  broken: C-O in CCC(=O)OCOC(C)=O 90.0, H-H in [H][H] 104.1
  formed: C-H in COC(C)=O 99.4, O-H in CCC(=O)O 109.7

CCC(=O)OCSC + BrBr -> CBr + CSCOC(=O)CBr: ΔH -0.4 kcal/mol
  broken: C-C in CCC(=O)OCSC 86.7, Br-Br in BrBr 46.0
  formed: C-Br in CBr 70.2, C-Br in CSCOC(=O)CBr 62.9